**Computed geometry and vibrations (gas phase, Å, at the energy minimum)**

CCc1nc(C2CC2)c[nH]1, C8H12N2:

22
CCc1nc(C2CC2)c[nH]1
N -0.832 1.552 0.651
H -4.291 -0.758 -0.047
C 2.369 0.205 -0.401
C 2.574 -0.968 -1.325
H -2.936 -0.695 -1.180
C -1.043 0.210 0.602
H 2.379 -1.668 0.761
C -3.348 -0.261 -0.271
H 3.340 -0.884 -2.080
H -3.561 0.790 -0.467
H -2.178 -1.473 1.081
H 1.682 -1.503 -1.611
N 0.045 -0.424 0.226
H 3.027 1.052 -0.537
C 0.478 1.783 0.282
C 2.995 -1.066 0.110
H 0.902 2.769 0.249
C -2.363 -0.418 0.887
H -1.507 2.247 0.912
H 4.050 -1.050 0.337
C 1.004 0.549 0.024
H -2.787 0.010 1.798

Vibrational wavenumbers, cm⁻¹: 12, 66, 118, 144, 182, 222, 336, 368, 426, 434, 508, 598, 681, 704, 738, 749, 788, 799, 830, 910, 926, 971, 1000, 1015, 1054, 1070, 1084, 1090, 1105, 1110, 1128, 1210, 1213, 1232, 1279, 1315, 1352, 1388, 1400, 1416, 1463, 1482, 1490, 1506, 1508, 1512, 1587, 1631, 3040, 3045, 3106, 3123, 3131, 3146, 3149, 3176, 3237, 3250, 3277, 3675
Zero-point energy: 119.4 kcal/mol
Entropy at 298.15 K (vibrations below 60 cm^-1 counted as 60): 407.8 J/(mol K)
Rotational constants (GHz): 2.999, 0.775, 0.680

CCc1nc(CN)c[nH]1, C6H11N3:

20
CCc1nc(CN)c[nH]1
C 1.995 0.456 1.047
H -1.513 -2.509 0.657
H 3.094 0.215 -0.800
N -3.043 0.946 -0.991
C 2.803 1.012 -0.118
C -1.161 -0.563 -0.383
N 0.262 -1.358 1.070
C 0.718 -0.169 0.592
C -0.945 -1.620 0.455
H 1.763 1.258 1.750
H -2.381 1.712 -1.012
H 3.703 1.509 0.239
H -1.961 -0.222 -2.315
H 0.723 -1.934 1.749
H -3.017 -1.126 -1.246
N -0.116 0.336 -0.287
H -3.387 0.908 -0.040
C -2.318 -0.291 -1.287
H 2.204 1.727 -0.678
H 2.577 -0.285 1.597

Vibrational wavenumbers, cm⁻¹: 8, 69, 126, 149, 212, 250, 312, 340, 420, 444, 515, 612, 685, 691, 742, 777, 798, 891, 933, 974, 1005, 1034, 1100, 1103, 1108, 1111, 1153, 1235, 1291, 1302, 1352, 1376, 1397, 1403, 1417, 1476, 1491, 1497, 1504, 1515, 1578, 1614, 1670, 3038, 3050, 3052, 3076, 3098, 3126, 3142, 3276, 3490, 3570, 3676
Zero-point energy: 109.0 kcal/mol
Entropy at 298.15 K (vibrations below 60 cm^-1 counted as 60): 399.5 J/(mol K)
Rotational constants (GHz): 3.139, 1.005, 0.821

CCc1nc(F)c[nH]1, C5H7FN2:

15
CCc1nc(F)c[nH]1
H 1.531 -1.915 0.393
H 0.724 -3.076 -0.667
H -1.090 -1.459 -1.120
N -0.856 0.871 0.927
F 0.973 3.222 -0.807
C -0.480 2.197 0.805
H -0.958 -1.709 0.610
H -1.472 0.494 1.623
C -0.439 -1.299 -0.259
C 0.344 2.182 -0.280
C 0.888 -2.017 -0.479
H 1.407 -1.585 -1.331
C -0.254 0.167 -0.063
N 0.492 0.952 -0.817
H -0.809 2.974 1.465

Vibrational wavenumbers, cm⁻¹: 25, 144, 203, 276, 344, 399, 485, 520, 612, 652, 703, 719, 752, 798, 973, 1025, 1032, 1102, 1105, 1106, 1234, 1300, 1320, 1370, 1413, 1418, 1479, 1499, 1505, 1515, 1582, 1633, 3041, 3050, 3081, 3127, 3144, 3306, 3677
Zero-point energy: 75.3 kcal/mol
Entropy at 298.15 K (vibrations below 60 cm^-1 counted as 60): 356.4 J/(mol K)
Rotational constants (GHz): 4.673, 1.378, 1.111

CCc1nc(NC(C)=O)c[nH]1, C7H11N3O:

22
CCc1nc(NC(C)=O)c[nH]1
N -1.040 0.551 1.431
C -1.620 -1.867 1.753
H -1.709 0.911 2.086
C -0.825 -0.759 1.156
H -1.920 -1.596 2.767
H -3.520 -1.354 0.834
H -0.969 -2.736 1.828
H 3.843 2.394 -2.264
C 0.519 0.376 -0.056
N 1.531 0.536 -0.999
H -3.406 -3.034 1.360
H 1.895 -0.316 -1.385
H -2.551 -2.498 -0.091
H -0.132 2.378 0.683
C 3.070 1.665 -2.492
O 1.597 2.796 -0.982
H 3.515 0.677 -2.584
C 2.010 1.738 -1.422
N 0.121 -0.899 0.251
C -0.180 1.308 0.657
C -2.851 -2.210 0.914
H 2.620 1.939 -3.445

Vibrational wavenumbers, cm⁻¹: 14, 46, 61, 100, 139, 145, 213, 288, 317, 357, 404, 426, 502, 526, 570, 634, 671, 681, 746, 755, 787, 803, 967, 976, 1005, 1023, 1039, 1059, 1089, 1100, 1108, 1238, 1260, 1291, 1312, 1354, 1388, 1409, 1414, 1479, 1488, 1493, 1498, 1506, 1512, 1550, 1603, 1637, 1745, 3043, 3050, 3057, 3105, 3123, 3133, 3135, 3157, 3323, 3653, 3677
Zero-point energy: 114.6 kcal/mol
Entropy at 298.15 K (vibrations below 60 cm^-1 counted as 60): 444.6 J/(mol K)
Rotational constants (GHz): 3.447, 0.514, 0.469